## Computed conformers of C=C[C@H](S/C=C/C(=O)OC)C1CC1 (gas phase, atoms numbered as in the SMILES, hydrogens last, ±0.1 kcal/mol)

conformer	shape	energy above the lowest (kcal/mol)
1	C1-C2-C3-S4 -116°; C2-C3-S4-C5 66°; C3-S4-C5-C6 177°; C5-C6-C7-O8 1°; C6-C7-O9-C10 -180°	0.00
2	C1-C2-C3-S4 121°; C2-C3-S4-C5 161°; C3-S4-C5-C6 164°; C5-C6-C7-O8 0°; C6-C7-O9-C10 -180°	0.53
3	C1-C2-C3-S4 -117°; C2-C3-S4-C5 63°; C3-S4-C5-C6 173°; C5-C6-C7-O8 -179°; C6-C7-O9-C10 -180°	0.81
4	C1-C2-C3-S4 -123°; C2-C3-S4-C5 -71°; C3-S4-C5-C6 175°; C5-C6-C7-O8 1°; C6-C7-O9-C10 -180°	1.09
5	C1-C2-C3-S4 -114°; C2-C3-S4-C5 -66°; C3-S4-C5-C6 -179°; C5-C6-C7-O8 0°; C6-C7-O9-C10 -180°	1.12